## Enthalpies of isomers of C8H8N2O4, computed (gas phase, 298.15 K, ±0.2 kcal/mol)

| isomer | enthalpy above the lowest of these (kcal/mol) |
| --- | --- |
| COC(=O)[C@@H]1C(=O)NC(=O)[C@@H]1CC#N | 1.0 |
| COC(=O)[C@@H]1C(=O)NC(=O)[C@H]1CC#N | 0.0 |